Bonds broken and formed (computed, gas phase, 298.15 K, bond dissociation enthalpies in kJ/mol, ±2 kJ/mol)

CC(C)(CBr)C(=O)O + ClCl → O=C(O)Cl + CC(C)(Cl)CBr
Broken: C-C in CC(C)(CBr)C(=O)O 352.2, Cl-Cl in ClCl 242.0
Formed: C-Cl in O=C(O)Cl 352.0, C-Cl in CC(C)(Cl)CBr 334.6
ΔH = 594.2 - 686.6 = -92.4 kJ/mol

CC(C)(CBr)C1CC1 + OO → OC1CC1 + CC(C)(O)CBr
Broken: C-C in CC(C)(CBr)C1CC1 379.1, O-O in OO 209.5
Formed: C-O in OC1CC1 429.6, C-O in CC(C)(O)CBr 386.6
ΔH = 588.6 - 816.2 = -227.6 kJ/mol

CC(C)(CBr)[N+](=O)[O-] + F → CF + CC(CBr)[N+](=O)[O-]
Broken: C-C in CC(C)(CBr)[N+](=O)[O-] 350.9, F-H in F 570.3
Formed: C-F in CF 461.5, C-H in CC(CBr)[N+](=O)[O-] 386.1
ΔH = 921.2 - 847.6 = 73.6 kJ/mol

CC(C)(CC=O)C1CC1 + C → CC1CC1 + CC(C)CC=O
Broken: C-C in CC(C)(CC=O)C1CC1 392.9, C-H in C 438.0
Formed: C-C in CC1CC1 412.3, C-H in CC(C)CC=O 404.2
ΔH = 830.9 - 816.5 = 14.4 kJ/mol